Relaxed molecules, calculated positions (Å). Atoms in the order of the SMILES, hydrogens last

atom x y z
C1 -1.592 0.307 3.104
C2 -1.406 -0.686 1.975
C3 -0.770 -0.087 0.747
O4 -0.495 1.102 0.683
C5 -0.506 -1.021 -0.373
C6 0.353 -0.779 -1.371
C7 1.159 0.490 -1.512
O8 0.378 1.591 -1.897
C9 2.225 0.316 -2.577
F10 2.996 1.393 -2.679
F11 1.702 0.068 -3.778
F12 3.014 -0.723 -2.261
H13 -0.636 0.724 3.413
H14 -2.050 -0.177 3.963
H15 -2.225 1.135 2.794
H16 -2.362 -1.117 1.659
H17 -0.792 -1.537 2.281
H18 -1.031 -1.967 -0.345
H19 0.476 -1.534 -2.137
H20 1.693 0.690 -0.579
H21 -0.131 1.811 -1.107

SMILES: CCC(=O)/C=C\[C@H](O)C(F)(F)F


atom x y z
O1 0.233 1.568 0.022
C2 -0.689 0.819 0.228
C3 -1.918 0.737 -0.597
C4 -2.078 1.537 -1.647
C5 -3.304 1.493 -2.487
F6 -3.914 2.706 -2.476
F7 -2.969 1.234 -3.778
O8 -0.751 -0.050 1.249
C9 0.413 -0.071 2.108
C10 1.495 -0.930 1.555
C11 2.536 -0.554 0.751
C12 3.369 -1.646 0.387
C13 2.940 -2.828 0.922
S14 1.531 -2.621 1.864
H15 -2.666 0.011 -0.305
H16 -1.316 2.257 -1.919
H17 -4.026 0.744 -2.165
H18 0.039 -0.451 3.054
H19 0.772 0.948 2.234
H20 2.679 0.465 0.427
H21 4.243 -1.559 -0.239
H22 3.381 -3.805 0.815

SMILES: O=C(/C=C/C(F)F)OCc1cccs1


atom x y z
C1 -0.717 -0.276 2.301
O2 -0.707 0.956 1.591
Si3 0.579 1.464 0.735
O4 0.909 0.476 -0.527
C5 -0.049 0.157 -1.514
C6 0.273 -1.184 -2.118
Cl7 0.041 -2.503 -0.941
H8 0.110 -0.322 3.012
H9 -0.643 -1.120 1.615
H10 -1.654 -0.337 2.847
H11 1.811 1.450 1.536
H12 0.203 2.807 0.268
H13 -0.021 0.906 -2.312
H14 -1.059 0.139 -1.095
H15 -0.383 -1.390 -2.960
H16 1.310 -1.221 -2.437

SMILES: CO[SiH2]OCCCl


atom x y z
C1 1.333 -0.074 5.136
C2 0.080 -0.100 4.389
C3 -0.954 -0.124 3.765
C4 -2.194 -0.142 3.054
C5 -2.275 -0.394 1.765
C6 -2.334 -0.615 0.479
C7 -2.195 0.469 -0.560
C8 -0.932 0.305 -1.371
C9 0.311 0.263 -0.740
C10 1.478 0.130 -1.480
C11 1.442 0.024 -2.870
C12 2.704 -0.155 -3.666
C13 0.200 0.064 -3.498
C14 -0.972 0.201 -2.759
H15 2.066 -0.737 4.679
H16 1.176 -0.397 6.162
H17 1.751 0.931 5.156
H18 -3.099 0.064 3.614
H19 -2.441 -1.635 0.124
H20 -3.058 0.445 -1.228
H21 -2.195 1.439 -0.061
H22 0.361 0.334 0.340
H23 2.432 0.106 -0.970
H24 2.637 0.348 -4.629
H25 2.895 -1.212 -3.859
H26 3.564 0.244 -3.131
H27 0.145 -0.012 -4.577
H28 -1.926 0.234 -3.269

SMILES: CC#CC=C=CCc1ccc(C)cc1


atom x y z
C1 -0.147 0.912 -1.939
N2 -0.805 -0.224 -1.313
C3 -1.772 -0.825 -2.216
C4 -1.438 0.176 -0.094
C5 -1.642 -0.858 0.960
C6 -0.603 0.229 1.164
C7 0.822 -0.125 1.111
C8 1.760 0.419 1.890
C9 3.188 0.017 1.819
F10 3.978 1.105 1.442
H11 -0.861 1.705 -2.212
H12 0.588 1.330 -1.254
H13 0.363 0.585 -2.844
H14 -1.265 -1.168 -3.116
H15 -2.240 -1.679 -1.731
H16 -2.560 -0.117 -2.513
H17 -2.204 0.949 -0.182
H18 -2.537 -0.821 1.562
H19 -1.261 -1.844 0.742
H20 -0.861 1.010 1.867
H21 1.102 -0.875 0.380
H22 1.498 1.184 2.613
H23 3.567 -0.318 2.784
H24 3.334 -0.769 1.080

SMILES: CN(C)[C@H]1C[C@H]1/C=C/CF


atom x y z
C1 -3.271 -1.518 -1.801
C2 -2.764 -0.579 -1.005
C3 -1.523 -0.771 -0.179
N4 -1.860 -0.597 1.221
C5 -0.940 -1.038 2.182
C6 0.325 -1.405 1.956
O7 1.108 -1.834 2.996
C8 2.418 -1.299 2.939
C9 -0.468 0.227 -0.625
C10 0.324 -0.072 -1.733
C11 1.273 0.830 -2.193
C12 1.412 2.035 -1.522
N13 2.418 2.994 -1.993
O14 2.520 4.052 -1.391
O15 3.097 2.675 -2.960
C16 0.640 2.363 -0.420
C17 -0.304 1.447 0.026
H18 -2.805 -2.490 -1.889
H19 -4.161 -1.337 -2.385
H20 -3.237 0.394 -0.925
H21 -1.129 -1.779 -0.367
H22 -2.796 -0.917 1.419
H23 -1.311 -1.044 3.198
H24 0.794 -1.403 0.979
H25 2.978 -1.746 3.754
H26 2.899 -1.547 1.990
H27 2.401 -0.214 3.055
H28 0.196 -1.018 -2.242
H29 1.898 0.616 -3.045
H30 0.786 3.311 0.071
H31 -0.911 1.664 0.894

SMILES: C=C[C@H](N/C=C/OC)c1ccc([N+](=O)[O-])cc1


atom x y z
C1 -1.561 1.492 -2.107
C2 -0.473 0.871 -1.652
C3 -0.198 0.598 -0.211
O4 1.169 0.904 0.131
C5 1.467 2.247 0.086
C6 2.305 2.740 0.997
O7 2.850 1.992 1.995
Si8 -0.457 -1.234 0.240
C9 0.562 -2.283 -0.917
C10 -2.276 -1.607 0.062
C11 0.100 -1.472 2.004
H12 -1.743 1.607 -3.165
H13 -2.302 1.893 -1.427
H14 0.264 0.485 -2.351
H15 -0.866 1.209 0.410
H16 1.036 2.838 -0.708
H17 2.625 3.769 0.994
H18 2.491 1.102 1.896
H19 1.607 -1.976 -0.891
H20 0.513 -3.335 -0.634
H21 0.208 -2.199 -1.945
H22 -2.872 -1.006 0.749
H23 -2.620 -1.401 -0.952
H24 -2.477 -2.657 0.278
H25 -0.392 -0.765 2.674
H26 1.177 -1.329 2.094
H27 -0.133 -2.479 2.353

SMILES: C=C[C@H](O/C=C\O)[Si](C)(C)C


atom x y z
N1 4.941 1.407 0.148
C2 3.501 1.619 -0.015
C3 2.887 1.916 1.315
C4 1.844 1.295 1.873
C5 1.061 0.181 1.311
C6 0.391 -0.790 2.257
C7 -0.442 0.186 1.487
C8 -1.311 -0.277 0.370
C9 -1.302 0.401 -0.853
C10 -2.109 -0.016 -1.899
C11 -2.939 -1.124 -1.733
C12 -3.805 -1.547 -2.880
F13 -4.437 -2.700 -2.643
F14 -4.745 -0.631 -3.156
F15 -3.091 -1.709 -4.003
C16 -2.963 -1.805 -0.526
C17 -2.148 -1.380 0.520
H18 5.106 0.574 0.698
H19 5.380 1.260 -0.751
H20 3.374 2.487 -0.664
H21 2.987 0.782 -0.499
H22 3.365 2.717 1.866
H23 1.513 1.636 2.850
H24 1.403 -0.243 0.377
H25 0.526 -0.623 3.315
H26 0.352 -1.826 1.954
H27 -0.830 1.028 2.048
H28 -0.650 1.254 -0.979
H29 -2.091 0.506 -2.846
H30 -3.608 -2.662 -0.402
H31 -2.160 -1.911 1.461

SMILES: NC/C=C\[C@H]1C[C@@H]1c1ccc(C(F)(F)F)cc1